**Enthalpies of isomers, calculated (gas phase, 298.15 K, ±1.2 kJ/mol)**

**C11H18BrN5O**

isomer	relative enthalpy (kJ/mol)
CC[C@@]1(Br)CCN[C@@]1(/C=N/O)NCc1c[nH]cn1	0
CC[C@@]1(Br)CCN[C@]1(/C=N\O)NCc1c[nH]cn1	3
CC[C@@]1(Br)CCN[C@]1(/C=N/O)NCc1c[nH]cn1	6
CC[C@@]1(Br)CCN[C@@]1(/C=N\O)NCc1c[nH]cn1	17

**C3H7F2N**

isomer	relative enthalpy (kJ/mol)
C[C@@H](N)C(F)F	0
N[C@@H](F)CCF	6
NCCC(F)F	11
NC(CF)CF	46
NC[C@@H](F)CF	47